**House of single atoms of C, C16, calculated**

Start (Å):
C (-2.72, -0.06, 0.02); C (-1.41, -0.06, -0.08); C (-0.18, -0.01, 0.03); C (1.08, -0.01, 0.01); C (2.59, -0.07, 0.07); C (2.72, 0.94, 0.03); C (2.82, 2.25, 0.02); C (2.72, 3.65, 0.08); C (2.14, 4.52, 0.08); C (1.21, 5.47, -0.01); C (0.06, 6.44, -0.07); C (-0.84, 5.66, 0.02); C (-1.75, 4.75, -0.06); C (-2.77, 3.75, 0.01); C (-2.78, 2.72, -0.10); C (-2.73, 1.29, -0.01)

Relaxed: C16
Energy released: 1862 kJ/mol, ±2%

Relaxed positions (Å):
C (-2.40, 0.30, -0.03); C (-1.40, -0.42, -0.02); C (-0.08, -0.74, -0.00); C (1.13, -0.54, 0.01); C (2.29, 0.17, 0.03); C (3.00, 1.16, 0.04); C (3.32, 2.48, 0.05); C (3.12, 3.69, 0.05); C (2.41, 4.85, 0.04); C (1.42, 5.57, 0.03); C (0.10, 5.89, 0.01); C (-1.11, 5.70, -0.01); C (-2.26, 4.98, -0.03); C (-2.98, 3.99, -0.04); C (-3.30, 2.67, -0.04); C (-3.10, 1.46, -0.04)

---

**Spiral of single atoms of H and N, H16N12**

Start (Å):
H (-0.97, 0.08, 0.04); N (-0.63, -0.92, -0.00); N (0.11, -1.46, -0.04); N (1.08, -1.13, 0.02); H (1.53, -0.44, -0.01); N (1.97, 0.43, 0.03); N (1.56, 1.14, -0.04); H (0.86, 1.99, -0.05); H (-0.09, 2.21, -0.05); H (-0.79, 2.13, -0.05); H (-1.73, 1.60, 0.04); H (-2.41, 1.11, -0.04); N (-2.66, 0.18, 0.01); H (-2.67, -0.67, 0.01); H (-2.39, -1.60, 0.06); N (-1.78, -2.41, 0.02); H (-1.12, -2.94, -0.05); N (-0.03, -3.09, -0.09); N (0.76, -3.15, -0.03); H (1.64, -2.80, -0.06); N (2.40, -2.36, 0.02); H (3.10, -1.62, 0.09); N (3.59, -0.70, 0.06); H (3.61, 0.22, 0.08); H (3.55, 1.29, -0.02); H (3.31, 2.02, -0.09); N (2.75, 2.82, -0.00); H (2.09, 3.42, -0.04)

Relaxed: H5N5, H3N3, 2 H2N, 2 H2 (hydrogen) and N2 (nitrogen)
Energy released: 92.5 eV, ±2%

Relaxed positions (Å):
H (-0.01, -0.58, -0.10); N (-0.21, -1.39, -0.67); N (0.75, -2.38, -0.45); N (1.81, -1.90, -0.03); H (2.44, 0.13, 0.19); N (2.74, 1.10, 0.24); N (1.69, 1.77, 0.35); H (-1.04, 3.16, 0.56); H (-1.30, 3.79, 0.27); H (-4.74, 4.11, 0.44); H (-4.51, 3.40, 0.39); H (-2.42, 1.58, -0.79); N (-3.08, 1.05, -0.22); H (-2.73, 0.09, -0.29); H (-1.81, -2.40, -1.19); N (-1.52, -1.84, -0.40); H (-1.52, -2.44, 0.42); N (-0.06, -5.94, -0.01); N (1.00, -5.84, -0.28); H (2.68, -3.66, -0.34); N (2.79, -2.81, 0.20); H (3.70, -2.37, 0.12); N (5.17, -0.83, 0.13); H (6.18, -0.71, 0.12); H (4.79, 0.11, 0.22); H (2.83, 3.40, 0.21); N (1.91, 3.09, 0.50); H (1.12, 3.64, 0.22)

Heated to 2200 K, 1.5 ps at each temperature: H3N3, H3N2, 3 H2N, 2 N2 and 2 H2

---

**Spiral of single atoms of O, O29**

Start (Å):
O -0.36 0.82 0.02
O -1.35 -0.03 0.04
O -0.87 -1.32 0.02
O 0.16 -2.07 0.06
O 1.50 -1.78 0.00
O 2.47 -0.81 0.06
O 2.74 0.57 0.04
O 2.31 1.85 0.03
O 1.40 2.94 0.01
O 0.01 3.35 -0.08
O -1.38 3.28 0.01
O -2.60 2.64 -0.02
O -3.60 1.60 -0.12
O -4.00 0.31 0.06
O -3.97 -1.14 0.02
O -3.59 -2.59 -0.16
O -2.80 -3.61 0.03
O -1.55 -4.31 -0.05
O -0.17 -4.61 0.07
O 1.23 -4.70 0.07
O 2.66 -4.28 -0.06
O 3.66 -3.50 -0.02
O 4.66 -2.50 0.10
O 5.25 -1.10 -0.01
O 5.49 0.30 -0.04
O 5.41 1.75 0.13
O 4.78 2.96 0.07
O 3.97 4.07 -0.12
O 2.99 5.18 -0.04

Relaxed: 4 O3, 8 O2 and O
Energy released: 4406 kJ/mol, ±2%

Heated to 2200 K, 1.5 ps at each temperature: 2 O3, 10 O2 (oxygen) and 3 O

---

**Spring of single atoms of H and Li, H12Li12**

Start (Å):
Li (2.04, 1.64, 0.29); H (0.70, 2.41, 0.65); Li (-0.93, 2.38, 0.99); H (-2.19, 1.38, 1.37); Li (-2.51, -0.26, 1.75); H (-1.75, -1.68, 1.85); Li (-0.58, -2.50, 2.49); H (1.19, -2.26, 2.86); Li (2.32, -1.08, 3.06); H (2.43, 0.45, 3.39); Li (1.81, 1.84, 3.75); H (0.20, 2.54, 4.03); Li (-1.40, 2.10, 4.44); H (-2.41, 1.02, 4.74); Li (-2.45, -0.69, 5.16); H (-1.59, -2.05, 5.45); Li (0.00, -2.66, 5.85); H (1.45, -2.04, 6.13); Li (2.49, -0.80, 6.55); H (2.41, 0.96, 6.87); Li (1.45, 2.07, 7.13); H (-0.12, 2.52, 7.53); Li (-1.69, 1.89, 7.83); H (-2.68, 0.63, 8.13)

Relaxed: H12Li12
Energy released: 154 kcal/mol, ±2%

Heated to 2200 K, 1.5 ps at each temperature: H8Li8 and H4Li4

---

**Spring of single atoms of N, N24**

Start (Å):
N (1.64, 1.27, 0.22); N (0.48, 2.05, 0.57); N (-0.64, 1.86, 0.83); N (-1.80, 1.07, 1.07); N (-2.10, -0.14, 1.37); N (-1.58, -1.39, 1.63); N (-0.37, -2.11, 1.98); N (0.96, -1.88, 2.21); N (1.79, -0.90, 2.49); N (2.08, 0.32, 2.79); N (1.36, 1.53, 3.08); N (0.23, 2.20, 3.22); N (-1.09, 1.76, 3.57); N (-2.00, 0.87, 3.93); N (-2.01, -0.55, 4.28); N (-1.34, -1.64, 4.45); N (0.01, -2.08, 4.85); N (1.21, -1.69, 5.12); N (1.99, -0.60, 5.29); N (1.95, 0.81, 5.55); N (1.22, 1.74, 5.85); N (-0.02, 2.11, 6.07); N (-1.32, 1.50, 6.34); N (-2.10, 0.33, 6.63)

Relaxed: N6, 2 N3 and 6 N2
Energy released: 924 kcal/mol, ±2%

Relaxed positions (Å):
N (2.43, 0.81, 0.20); N (1.46, 0.96, -0.29); N (-1.40, 2.76, 0.64); N (-1.33, 1.68, 1.10); N (-1.25, 0.60, 1.56); N (0.15, -2.29, 0.52); N (-0.45, -2.62, 1.37); N (2.50, -1.44, 2.73); N (2.86, -0.41, 3.17); N (3.20, 0.63, 3.62); N (1.14, 2.93, 2.69); N (1.34, 3.96, 3.02); N (-2.12, 2.57, 4.08); N (-2.70, 2.61, 5.02); N (-3.34, -0.74, 3.81); N (-2.61, -1.47, 4.19); N (0.20, -3.30, 4.54); N (0.43, -2.27, 4.95); N (0.77, -1.22, 5.52); N (0.27, -0.10, 4.76); N (0.58, 0.94, 5.37); N (0.79, 1.96, 5.82); N (-1.79, 0.24, 7.24); N (-2.58, -0.32, 7.75)

Heated to 2200 K, 1.5 ps at each temperature: 2 N3 and 9 N2

---

**Stick-man of single atoms of B and N, B9N9**

Start (Å):
B (0.95, 1.19, 0.02); B (-0.81, 1.38, -0.03); N (-1.58, 0.01, 0.00); N (-0.83, -1.47, -0.01); B (0.81, -1.47, 0.03); B (-0.01, -3.21, -0.02); B (0.04, -4.78, 0.06); N (-0.02, -6.43, 0.02); N (-3.80, -1.81, -0.06); N (-2.23, -2.38, 0.09); B (2.25, -2.84, 0.01); N (3.69, -2.58, -0.06); B (-2.53, -10.63, -0.03); N (-1.84, -9.37, -0.04); N (-1.17, -8.18, -0.06); N (1.07, -8.29, 0.06); B (1.95, -9.32, -0.02); B (2.63, -10.64, -0.03)

Relaxed: B6N4, B3N3 and N2 (nitrogen)
Energy released: 2811 kJ/mol, ±2%

Relaxed positions (Å):
B (2.04, 3.19, 0.36); B (0.52, 2.74, 0.52); N (-0.06, 1.54, 0.53); N (1.05, 0.69, 0.34); B (2.42, 1.47, 0.21); B (1.19, -0.70, 0.24); B (0.14, -1.96, 0.30); N (-0.57, -3.07, 0.33); N (-3.45, -0.31, 0.63); N (-2.43, -0.68, 0.54); B (2.85, -0.40, 0.05); N (3.58, 0.69, 0.02); B (-2.12, -13.67, -0.82); N (-3.26, -13.09, -1.07); N (-4.30, -12.56, -1.29); N (-0.93, -14.26, -0.58); B (0.18, -14.82, -0.35); B (1.72, -15.59, -0.04)

Heated to 2200 K, 1.5 ps at each temperature: B6N4, B3N and 2 N2